Conformers (computed, gas phase, atoms numbered as in the SMILES, hydrogens last, ±0.1 kcal/mol)

**N#CNC(=O)c1ncc(O)cc1CO**

conformer: shape, relative energy (kcal/mol)
1: C2-N3-C4-O5 1°; N3-C4-C6-N7 6°; C8-C9-O10-H17 179°; C11-C12-C13-O14 111°; C12-C13-O14-H21 78°; hydrogen bond O14-H···O5 1.98 Å, 0.00
2: C2-N3-C4-O5 1°; N3-C4-C6-N7 5°; C8-C9-O10-H17 1°; C11-C12-C13-O14 112°; C12-C13-O14-H21 78°; hydrogen bond O14-H···O5 1.97 Å, 0.07
3: C2-N3-C4-O5 0°; N3-C4-C6-N7 0°; C8-C9-O10-H17 180°; C11-C12-C13-O14 0°; C12-C13-O14-H21 -180°, 0.62
4: C2-N3-C4-O5 0°; N3-C4-C6-N7 0°; C8-C9-O10-H17 0°; C11-C12-C13-O14 0°; C12-C13-O14-H21 -180°, 1.20

**N#CNC(=O)c1nnno1**

1: C2-N3-C4-O5 0°; N3-C4-C6-N7 0°, 0.00
2: C2-N3-C4-O5 0°; N3-C4-C6-N7 -180°, 3.38
3: C2-N3-C4-O5 -169°; N3-C4-C6-N7 31°, 4.13
4: C2-N3-C4-O5 -171°; N3-C4-C6-N7 -127°, 5.01

**N#CN[C@H](c1cc2nnsc2cn1)C(F)F**

1: C2-N3-C4-C5 179°; N3-C4-C5-C6 156°; N3-C4-C14-F15 69°, 0.00
2: C2-N3-C4-C5 -132°; N3-C4-C5-C6 159°; N3-C4-C14-F15 -180°; hydrogen bond N3-H···N13 2.12 Å, 0.91
3: C2-N3-C4-C5 -68°; N3-C4-C5-C6 -16°; N3-C4-C14-F15 60°, 1.06
4: C2-N3-C4-C5 48°; N3-C4-C5-C6 86°; N3-C4-C14-F15 -172°, 1.87

**N#CN[C@]1(Cl)NC[C@H](S[C@H](c2nccn2/C=N\O)S(N)(=O)=O)O1**

1: C2-N3-C4-Cl5 -67°; C7-C8-S9-C10 -94°; C8-S9-C10-C11 -154°; S9-C10-C11-N12 -87°; C14-N15-C16-N17 -128°; hydrogen bond N3-H···O21 2.13 Å; hydrogen bond O18-H···N1 1.99 Å; hydrogen bond N20-H···N12 2.20 Å, 0.00
2: C2-N3-C4-Cl5 -85°; C7-C8-S9-C10 -91°; C8-S9-C10-C11 -141°; S9-C10-C11-N12 -113°; C14-N15-C16-N17 16°; hydrogen bond N20-H···N12 2.29 Å, 1.16
3: C2-N3-C4-Cl5 60°; C7-C8-S9-C10 -68°; C8-S9-C10-C11 -96°; S9-C10-C11-N12 116°; C14-N15-C16-N17 21°; hydrogen bond N3-H···N12 1.93 Å, 2.36
4: C2-N3-C4-Cl5 -80°; C7-C8-S9-C10 167°; C8-S9-C10-C11 40°; S9-C10-C11-N12 -104°; C14-N15-C16-N17 -29°, 2.40

**N#CN[C@]1(Cl)NC[C@H](S[C@@H](c2nccn2/C=N/O)S(N)(=O)=O)O1**

1: C2-N3-C4-Cl5 81°; C7-C8-S9-C10 -53°; C8-S9-C10-C11 136°; S9-C10-C11-N12 53°; C14-N15-C16-N17 179°; hydrogen bond N3-H···O21 1.94 Å; hydrogen bond O18-H···N1 1.91 Å, 0.00
2: C2-N3-C4-Cl5 84°; C7-C8-S9-C10 -55°; C8-S9-C10-C11 125°; S9-C10-C11-N12 38°; C14-N15-C16-N17 -168°; hydrogen bond N3-H···O22 1.94 Å; hydrogen bond N6-H···N17 2.24 Å; hydrogen bond O18-H···N1 1.90 Å, 5.16
3: C2-N3-C4-Cl5 -74°; C7-C8-S9-C10 152°; C8-S9-C10-C11 -64°; S9-C10-C11-N12 31°; C14-N15-C16-N17 -11°; hydrogen bond N20-H···N1 2.20 Å, 7.88
4: C2-N3-C4-Cl5 -56°; C7-C8-S9-C10 -161°; C8-S9-C10-C11 104°; S9-C10-C11-N12 20°; C14-N15-C16-N17 3°, 9.95
5: C2-N3-C4-Cl5 -66°; C7-C8-S9-C10 150°; C8-S9-C10-C11 -62°; S9-C10-C11-N12 35°; C14-N15-C16-N17 -12°; hydrogen bond N20-H···O23 2.23 Å, 11.13

**N#CN[C@]1(Cl)NC[C@H](S[C@@H](c2nccn2/C=N\O)S(N)(=O)=O)O1**

1: C2-N3-C4-Cl5 -142°; C7-C8-S9-C10 -58°; C8-S9-C10-C11 80°; S9-C10-C11-N12 -118°; C14-N15-C16-N17 18°; hydrogen bond N6-H···N12 2.10 Å; hydrogen bond N20-H···N1 2.11 Å, 0.00
2: C2-N3-C4-Cl5 61°; C7-C8-S9-C10 -78°; C8-S9-C10-C11 72°; S9-C10-C11-N12 -116°; C14-N15-C16-N17 13°; hydrogen bond N3-H···N12 1.94 Å, 5.48
3: C2-N3-C4-Cl5 -69°; C7-C8-S9-C10 -82°; C8-S9-C10-C11 54°; S9-C10-C11-N12 41°; C14-N15-C16-N17 -34°, 6.25
4: C2-N3-C4-Cl5 59°; C7-C8-S9-C10 -169°; C8-S9-C10-C11 86°; S9-C10-C11-N12 29°; C14-N15-C16-N17 -35°; hydrogen bond N3-H···N12 2.03 Å, 7.59